# Vibrations (computed, isolated molecules, harmonic)

## CC(C)(C)c1cccc(/C=C/OC(F)(F)F)c1, C13H15F3O

Vibrational wavenumbers, cm⁻¹: 11, 34, 45, 60, 72, 124, 132, 173, 228, 232, 247, 278, 296, 318, 325, 340, 349, 387, 407, 444, 457, 478, 504, 534, 583, 618, 628, 664, 692, 714, 732, 802, 830, 839, 906, 912, 920, 939, 947, 951, 956, 962, 994, 1015, 1048, 1054, 1117, 1147, 1149, 1199, 1207, 1231, 1246, 1247, 1255, 1304, 1316, 1325, 1343, 1352, 1362, 1400, 1402, 1430, 1456, 1488, 1490, 1495, 1510, 1513, 1525, 1532, 1631, 1650, 1724, 3029, 3029, 3034, 3104, 3105, 3110, 3111, 3115, 3118, 3169, 3177, 3180, 3196, 3216, 3220
Zero-point energy: 160.3 kcal/mol
Entropy at 298.15 K (vibrations below 60 cm^-1 counted as 60): 545.8 J/(mol K)
Rotational constants (GHz): 1.245, 0.154, 0.146

## CC(=O)CCC1CC1, C7H12O

Vibrational wavenumbers, cm⁻¹: 42, 65, 103, 111, 199, 262, 320, 386, 465, 477, 608, 753, 760, 796, 832, 862, 910, 947, 956, 993, 1039, 1047, 1074, 1092, 1148, 1161, 1204, 1209, 1222, 1234, 1286, 1355, 1386, 1407, 1431, 1454, 1473, 1475, 1483, 1487, 1519, 1775, 3022, 3038, 3044, 3063, 3091, 3114, 3136, 3144, 3163, 3179, 3224, 3238
Zero-point energy: 110.4 kcal/mol
Entropy at 298.15 K (vibrations below 60 cm^-1 counted as 60): 394.9 J/(mol K)
Rotational constants (GHz): 4.537, 1.032, 1.000

## COC(=O)/C(=C/Cl)C1CC1, C7H9ClO2

Vibrational wavenumbers, cm⁻¹: 45, 55, 109, 147, 148, 163, 204, 250, 301, 335, 386, 456, 533, 700, 760, 766, 807, 828, 883, 893, 904, 959, 1007, 1065, 1081, 1091, 1121, 1153, 1186, 1200, 1222, 1230, 1281, 1335, 1425, 1476, 1480, 1496, 1509, 1518, 1651, 1777, 3066, 3148, 3150, 3155, 3160, 3179, 3237, 3242, 3250
Zero-point energy: 93.7 kcal/mol
Entropy at 298.15 K (vibrations below 60 cm^-1 counted as 60): 431.1 J/(mol K)
Rotational constants (GHz): 1.566, 0.807, 0.559